# Conformers, computed (isolated molecules, atoms numbered as in the SMILES, hydrogens last, ±0.1 kcal/mol)

## C=CCC(=O)O/N=C/C(=O)O

| conformer | shape | relative energy (kcal/mol) |
| --- | --- | --- |
| 1 | C1-C2-C3-C4 -130°; C2-C3-C4-O5 -12°; C3-C4-O6-N7 177°; C4-O6-N7-C8 179°; N7-C8-C9-O10 -180°; hydrogen bond O11-H···N7 2.08 Å | 0.00 |
| 2 | C1-C2-C3-C4 -126°; C2-C3-C4-O5 -55°; C3-C4-O6-N7 179°; C4-O6-N7-C8 177°; N7-C8-C9-O10 180°; hydrogen bond O11-H···N7 2.08 Å | 0.28 |
| 3 | C1-C2-C3-C4 115°; C2-C3-C4-O5 -116°; C3-C4-O6-N7 -178°; C4-O6-N7-C8 180°; N7-C8-C9-O10 180°; hydrogen bond O11-H···N7 2.08 Å | 0.37 |
| 4 | C1-C2-C3-C4 127°; C2-C3-C4-O5 13°; C3-C4-O6-N7 -178°; C4-O6-N7-C8 -179°; N7-C8-C9-O10 -180° | 1.48 |

## C=CCC(=O)O/N=C\C(=O)O

| conformer | shape | relative energy (kcal/mol) |
| --- | --- | --- |
| 1 | C1-C2-C3-C4 -115°; C2-C3-C4-O5 -131°; C3-C4-O6-N7 175°; C4-O6-N7-C8 173°; N7-C8-C9-O10 174° | 0.00 |
| 2 | C1-C2-C3-C4 -130°; C2-C3-C4-O5 -15°; C3-C4-O6-N7 176°; C4-O6-N7-C8 178°; N7-C8-C9-O10 -3° | 0.77 |

## C=CCC(=O)O/N=C\CN

| conformer | shape | relative energy (kcal/mol) |
| --- | --- | --- |
| 1 | C1-C2-C3-C4 128°; C2-C3-C4-O5 3°; C3-C4-O6-N7 -2°; C4-O6-N7-C8 179°; N7-C8-C9-N10 172° | 0.00 |
| 2 | C1-C2-C3-C4 -128°; C2-C3-C4-O5 -4°; C3-C4-O6-N7 2°; C4-O6-N7-C8 -177°; N7-C8-C9-N10 -68° | 0.40 |
| 3 | C1-C2-C3-C4 -113°; C2-C3-C4-O5 -98°; C3-C4-O6-N7 -176°; C4-O6-N7-C8 172°; N7-C8-C9-N10 -66° | 0.62 |
| 4 | C1-C2-C3-C4 -130°; C2-C3-C4-O5 -17°; C3-C4-O6-N7 178°; C4-O6-N7-C8 -177°; N7-C8-C9-N10 -70° | 1.05 |
| 5 | C1-C2-C3-C4 -128°; C2-C3-C4-O5 -45°; C3-C4-O6-N7 178°; C4-O6-N7-C8 -179°; N7-C8-C9-N10 -70° | 1.12 |

## C=CCC(=O)O/N=C/NC(C)=O

| conformer | shape | relative energy (kcal/mol) |
| --- | --- | --- |
| 1 | C1-C2-C3-C4 -130°; C2-C3-C4-O5 -31°; C3-C4-O6-N7 176°; C4-O6-N7-C8 175°; N7-C8-N9-C10 179° | 0.00 |
| 2 | C1-C2-C3-C4 -130°; C2-C3-C4-O5 -17°; C3-C4-O6-N7 178°; C4-O6-N7-C8 -178°; N7-C8-N9-C10 -179° | 0.00 |
| 3 | C1-C2-C3-C4 -114°; C2-C3-C4-O5 112°; C3-C4-O6-N7 176°; C4-O6-N7-C8 178°; N7-C8-N9-C10 180° | 0.36 |
| 4 | C1-C2-C3-C4 116°; C2-C3-C4-O5 -111°; C3-C4-O6-N7 -177°; C4-O6-N7-C8 -178°; N7-C8-N9-C10 180° | 0.38 |
| 5 | C1-C2-C3-C4 -124°; C2-C3-C4-O5 -94°; C3-C4-O6-N7 2°; C4-O6-N7-C8 -176°; N7-C8-N9-C10 179° | 1.94 |